# Enthalpies of isomers (computed, isolated molecules, 298.15 K, ±0.9 kJ/mol)

## C9H14N2O3

{"isomer": "NC(=O)N1CC[C@@H]2CCC[C@@]21C(=O)O", "relative_enthalpy_kj_per_mol": 0}
{"isomer": "NC(=O)N1CC[C@@H]2CCC[C@]21C(=O)O", "relative_enthalpy_kj_per_mol": 51}

## C8H16O2Si

{"isomer": "C[Si](C)(C)[C@@H](O)/C=C/[C@@H]1CO1", "relative_enthalpy_kj_per_mol": 0}
{"isomer": "C[Si](C)(C)[C@@H](O)/C=C/[C@H]1CO1", "relative_enthalpy_kj_per_mol": 2}
{"isomer": "C[Si](C)(C)[C@@H](O)/C=C\\[C@@H]1CO1", "relative_enthalpy_kj_per_mol": 6}
{"isomer": "C[Si](C)(C)[C@@H](O)/C=C\\[C@H]1CO1", "relative_enthalpy_kj_per_mol": 9}

## C7H10O4S

{"isomer": "CC(=O)O/C=C\\C(=O)C[S@@](C)=O", "relative_enthalpy_kj_per_mol": 0}
{"isomer": "CC(=O)O/C=C/C(=O)C[S@@](C)=O", "relative_enthalpy_kj_per_mol": 3}